## Geometry (calculated, isolated molecules, Å, at the energy minimum)

24
C9H13NS
C 0.4239 1.1327 -1.3474
H 1.9440 -1.7037 1.3789
C -0.6827 0.2344 0.7387
H -0.1009 0.3976 -4.6156
H -1.7353 0.1656 1.0129
H 1.6404 -0.7762 0.0632
H -2.1006 -1.1067 -1.1399
S -0.2614 -1.2232 3.0782
H -0.4066 -1.8866 0.8708
C 0.4371 0.2976 3.7488
N 1.4699 -0.8699 1.0580
H 1.0509 1.7505 -0.7174
C -1.3427 -0.4735 -1.5842
C -0.5387 0.3138 -0.7576
H 0.5652 0.1351 4.8159
H -0.2681 1.1320 1.1981
H 1.4048 0.4847 3.2911
H -0.2260 1.1451 3.5960
H 1.3336 1.8048 -3.1700
C -1.1877 -0.4457 -2.9649
H -1.8226 -1.0575 -3.5903
C -0.2212 0.3725 -3.5419
C 0.0416 -0.9857 1.3083
C 0.5836 1.1625 -2.7298

Structure: CS[C@H](N)Cc1ccccc1

21
C6H13NS
H 2.5870 0.9738 1.6428
N -0.7474 -1.8523 0.1527
H -0.5188 2.1878 -0.5403
H -3.0364 0.7743 -1.6717
C 2.2163 0.0634 2.1105
S 2.2698 -1.3081 0.9437
C -1.0057 1.6188 -1.3196
C 1.2650 -0.6124 -0.3869
H 1.4016 -1.2827 -1.2362
H -0.2499 -2.2950 0.9157
H -1.7264 -1.8069 0.4024
H 2.8694 -0.2004 2.9387
H 1.6630 0.3685 -0.6503
H -2.5689 0.9041 0.0846
H 1.2124 0.2271 2.4950
H -0.3452 0.1494 0.7996
C -0.2210 -0.5126 -0.0714
H -0.9660 2.0659 -2.3005
H -0.9010 -0.4337 -2.1452
C -2.2428 0.8472 -0.9444
C -0.9551 0.1239 -1.2192

Structure: CSC[C@H](N)C1CC1

22
C6H13NOS
H -2.0390 -3.0536 -2.3064
H -1.7914 0.0230 -0.2089
H 1.7271 -0.9090 -0.9557
N 1.5356 0.0732 -0.8077
C -1.9605 -1.9738 -2.2301
C -0.9031 -1.6015 -1.2246
C 0.2305 1.6514 0.5051
H -2.9224 -1.5388 -1.9623
C -0.8766 -0.1539 -0.7846
C 1.4062 1.2432 2.9706
H 0.1922 2.3140 -0.3611
H 0.3784 -0.4507 0.9063
H -1.6780 -1.5625 -3.2002
H 2.3331 0.4693 -0.3240
H 2.1414 1.5898 3.6926
S 1.6209 2.2470 1.4906
O -0.1141 -2.4167 -0.7963
H 1.5794 0.1885 2.7719
C 0.3525 0.2101 0.0312
H 0.4100 1.3841 3.3858
H -0.6876 1.7850 1.0801
H -0.9345 0.4818 -1.6724

Structure: CSC[C@H](N)CC(C)=O

15
C3H9NOS
H 0.6964 1.3934 2.5452
C -1.4259 -1.4573 -1.2059
H 1.0141 1.3173 -1.0128
H -2.2289 -0.7439 -1.3774
C 0.4628 0.3707 0.8261
C 0.1977 0.6981 -0.6374
N 0.5806 1.5945 1.5612
S 0.1542 -0.7513 -1.7087
H -1.4162 -1.7624 -0.1626
H -1.5906 -2.3344 -1.8265
H -0.3872 -0.1788 1.2418
H 1.6191 -1.0799 0.2680
H 1.4141 2.0851 1.2608
O 1.6417 -0.4087 0.9617
H -0.7319 1.2574 -0.7337

Structure: CSC[C@H](N)O